**Computed reaction enthalpies from bond strengths (isolated molecules, 298.15 K, bond dissociation enthalpies in kcal/mol, machine-learned potential, ±0.5 kcal/mol)**

COC=CCCN + O (water) → NCO + CC=COC: ΔH 7.5 kcal/mol
  broken: C-C in COC=CCCN 67.7, O-H in O (water) 118.6
  formed: C-O in NCO 92.4, C-H in CC=COC 86.4